## Heats of reaction (calculated, gas phase, 298.15 K, ±4 kJ/mol)

reaction	type	ΔH (kJ/mol)	Gibbs energy of reaction (kJ/mol)
CSCC=Cc1cccc(-c2ccccc2)c1 + chlorine, ClCl ⇌ CSCC=Cc1cccc(-c2cccc(Cl)c2)c1 + hydrogen chloride, Cl	chlorination of the aromatic ring	-123	-120